Enthalpies of isomers of C10H22N2O2S3, calculated (isolated molecules, 298.15 K, ±0.012 eV)

isomer	relative enthalpy (eV)
CN(C)[C@@H]1NC[C@H](S)C[C@H](S(C)(=O)=O)[C@@]1(C)S	0.200
CN(C)[C@@H]1NC[C@H](S)C[C@@H](S(C)(=O)=O)[C@@]1(C)S	0.044
CN(C)[C@@H]1NC[C@@H](S)C[C@@H](S(C)(=O)=O)[C@@]1(C)S	0.020
CN(C)[C@@H]1NC[C@@H](S)C[C@@H](S(C)(=O)=O)[C@]1(C)S	0.000